Conformers (computed, gas phase, atoms numbered as in the SMILES, hydrogens last, ±0.004 eV):

COC(=O)c1cccc(OC)n1:

conformer	shape	energy above the lowest (eV)
1	C1-O2-C3-O4 0°; O2-C3-C5-C6 180°; C8-C9-O10-C11 180°	0.000
2	C1-O2-C3-O4 0°; O2-C3-C5-C6 -3°; C8-C9-O10-C11 180°	0.035
3	C1-O2-C3-O4 0°; O2-C3-C5-C6 -180°; C8-C9-O10-C11 0°	0.201
4	C1-O2-C3-O4 0°; O2-C3-C5-C6 1°; C8-C9-O10-C11 0°	0.261

c1ncc(OC[C@@H]2CCC[C@@H]3CC[C@@H]4NCCC[C@@H]4[C@H]3CC2)[nH]1:

conformer	shape	energy above the lowest (eV)
1	C3-C4-O5-C6 -2°; C4-O5-C6-C7 -78°; O5-C6-C7-C8 -54°	0.000
2	C3-C4-O5-C6 1°; C4-O5-C6-C7 -179°; O5-C6-C7-C8 73°	0.006
3	C3-C4-O5-C6 0°; C4-O5-C6-C7 -178°; O5-C6-C7-C8 -168°	0.034
4	C3-C4-O5-C6 3°; C4-O5-C6-C7 77°; O5-C6-C7-C8 -170°	0.043
5	C3-C4-O5-C6 -1°; C4-O5-C6-C7 -179°; O5-C6-C7-C8 -57°	0.067

c1ncc(OC[C@@H]2CCC[C@@H]3CC[C@@H]4NCCC[C@H]4[C@H]3CC2)[nH]1:

conformer	shape	energy above the lowest (eV)
1	C3-C4-O5-C6 0°; C4-O5-C6-C7 -177°; O5-C6-C7-C8 -168°	0.000
2	C3-C4-O5-C6 -2°; C4-O5-C6-C7 -179°; O5-C6-C7-C8 -57°	0.016
3	C3-C4-O5-C6 0°; C4-O5-C6-C7 178°; O5-C6-C7-C8 68°	0.025

c1ncc(OC[C@@H]2CCC[C@H]3CC[C@@H]4NCCC[C@@H]4[C@H]3CC2)[nH]1:

conformer	shape	energy above the lowest (eV)
1	C3-C4-O5-C6 1°; C4-O5-C6-C7 -179°; O5-C6-C7-C8 -57°; C10 on C11 equatorial; N15 on C14 equatorial; C18 on C19 axial; C21 on C20 axial; C13 on C14 axial; C20 on C19 equatorial	0.000
2	C3-C4-O5-C6 3°; C4-O5-C6-C7 78°; O5-C6-C7-C8 -171°; C10 on C11 equatorial; N15 on C14 equatorial; C18 on C19 axial; C21 on C20 axial; C13 on C14 axial; C20 on C19 equatorial	0.006
3	C3-C4-O5-C6 1°; C4-O5-C6-C7 -178°; O5-C6-C7-C8 67°; C10 on C11 equatorial; N15 on C14 equatorial; C18 on C19 axial; C21 on C20 axial; C13 on C14 axial; C20 on C19 equatorial	0.007
4	C3-C4-O5-C6 0°; C4-O5-C6-C7 -179°; O5-C6-C7-C8 -64°	0.148

CC(=O)NC(C)(C)CC(N)=O:

conformer	shape	energy above the lowest (eV)
1	C1-C2-N4-C5 180°; C2-N4-C5-C6 -173°; N4-C5-C8-C9 -46°; C5-C8-C9-N10 107°; C8-C9-N10-H24 -15°; hydrogen bond N10-H···O3 2.24 Å	0.000
2	C1-C2-N4-C5 172°; C2-N4-C5-C6 62°; N4-C5-C8-C9 59°; C5-C8-C9-N10 115°; C8-C9-N10-H24 -178°; hydrogen bond N4-H···O11 2.02 Å	0.054
3	C1-C2-N4-C5 -168°; C2-N4-C5-C6 176°; N4-C5-C8-C9 56°; C5-C8-C9-N10 176°; C8-C9-N10-H24 172°	0.100
4	C1-C2-N4-C5 178°; C2-N4-C5-C6 -67°; N4-C5-C8-C9 -127°; C5-C8-C9-N10 90°; C8-C9-N10-H24 -172°; hydrogen bond N10-H···O3 2.00 Å	0.106
5	C1-C2-N4-C5 -177°; C2-N4-C5-C6 178°; N4-C5-C8-C9 169°; C5-C8-C9-N10 -112°; C8-C9-N10-H24 176°	0.121

O=Cc1cc2cnc(/N=N/c3c[nH]cn3)cc2cc1O:

conformer	shape	energy above the lowest (eV)
1	O1-C2-C3-C4 -180°; N7-C8-N9-N10 160°; N9-N10-C11-C12 -2°; C18-C19-O20-H29 180°; hydrogen bond O20-H···O1 1.78 Å	0.000
2	O1-C2-C3-C4 -180°; N7-C8-N9-N10 4°; N9-N10-C11-C12 -180°; C18-C19-O20-H29 180°; hydrogen bond O20-H···O1 1.78 Å	0.047
3	O1-C2-C3-C4 -180°; N7-C8-N9-N10 15°; N9-N10-C11-C12 -178°; C18-C19-O20-H29 -180°; hydrogen bond O20-H···O1 1.78 Å	0.049
4	O1-C2-C3-C4 180°; N7-C8-N9-N10 154°; N9-N10-C11-C12 178°; C18-C19-O20-H29 -180°; hydrogen bond O20-H···O1 1.78 Å	0.057
5	O1-C2-C3-C4 180°; N7-C8-N9-N10 7°; N9-N10-C11-C12 1°; C18-C19-O20-H29 -180°; hydrogen bond O20-H···O1 1.78 Å	0.064